Calculated reaction thermochemistry (gas phase, 298.15 K, ±0.8 kcal/mol)

reaction	type	heat of reaction (kcal/mol)	ΔG (kcal/mol)
CC(=O)Nc1ccc(C=O)cc1 + CO ⇌ COC(O)c1ccc(NC(C)=O)cc1	addition of methanol to the carbonyl group	-7.3	5.3
CC(=O)Nc1ccc(C=O)cc1 + C ⇌ CC + O=CNc1ccc(C=O)cc1	exchange of groups with methane	8.9	8.8
CC(=O)Nc1ccc(C=O)cc1 + O[N+](=O)[O-] ⇌ CC(=O)Nc1ccc(C=O)cc1[N+](=O)[O-] + O	nitration of the aromatic ring with nitric acid	-29.1	-27.3
CC(=O)Nc1ccc(C=O)cc1 + [H][H] ⇌ CC(=O)Nc1ccc(CO)cc1	hydrogenation of the C=O bond	-12.9	-4.7
CCC(Br)c1ccc([N+](=O)[O-])cc1 + 3 [H][H] ⇌ CCC(Br)c1ccc(N)cc1 + 2 O	reduction of the nitro group with hydrogen	-109.9	-106.8
CCC(Br)c1ccc([N+](=O)[O-])cc1 ⇌ CC=Cc1ccc([N+](=O)[O-])cc1 + Br	loss of hydrogen bromide	13.4	2.2
CCC(Br)c1ccc([N+](=O)[O-])cc1 + ClCl ⇌ CCC(Br)c1ccc([N+](=O)[O-])c(Cl)c1 + Cl	chlorination of the aromatic ring	-22.0	-21.3
CCC(Br)c1ccc([N+](=O)[O-])cc1 + ClCl ⇌ CCC(Cl)(Br)c1ccc([N+](=O)[O-])cc1 + Cl	chlorination of a saturated carbon	-25.1	-23.9
C#CC1CCC(C(C)=O)CC1S(C)(=O)=O + CN ⇌ C#CC1CCC(C(C)=NC)CC1S(C)(=O)=O + O	imine formation with methylamine	-0.6	0.6
C#CC1CCC(C(C)=O)CC1S(C)(=O)=O + NO ⇌ C#CC1CCC(C(C)=NO)CC1S(C)(=O)=O + O	oxime formation	-10.6	-9.2
C#CC1CCC(C(C)=O)CC1S(C)(=O)=O + [H][H] ⇌ C=CC1CCC(C(C)=O)CC1S(C)(=O)=O	hydrogenation of the C#C bond to C=C	-39.9	-31.1
C#CC1CCC(C(C)=O)CC1S(C)(=O)=O + O ⇌ C#CC1CCC(C(C)(O)O)CC1S(C)(=O)=O	hydration of the carbonyl group	-3.8	8.2